**Calculated vibrations (gas phase, harmonic)**

**CC(C)CN(C=O)Cc1cccs1, C10H15NOS**

Frequencies (harmonic, cm-1): 22, 32, 41, 48, 102, 129, 219, 222, 240, 267, 288, 320, 323, 376, 423, 430, 454, 507, 572, 642, 683, 713, 720, 767, 834, 838, 871, 890, 909, 915, 936, 970, 981, 992, 1025, 1061, 1099, 1149, 1159, 1178, 1207, 1227, 1261, 1270, 1312, 1341, 1366, 1377, 1398, 1404, 1411, 1426, 1430, 1469, 1484, 1488, 1494, 1497, 1502, 1512, 1518, 1582, 1743, 2989, 3022, 3026, 3028, 3032, 3041, 3078, 3100, 3105, 3116, 3116, 3118, 3203, 3224, 3255
Zero-point energy: 619 kJ/mol
Entropy at 298.15 K (vibrations below 60 cm^-1 counted as 60): 492.3 J/(mol K)
Rotational constants (GHz): 0.944, 0.497, 0.371

**CC(C)CN(C=O)Cc1ccncc1, C11H16N2O**

Frequencies (harmonic, cm-1): 26, 45, 58, 79, 86, 140, 218, 222, 239, 258, 280, 319, 345, 384, 389, 424, 433, 448, 495, 615, 677, 708, 750, 804, 834, 853, 895, 900, 915, 936, 968, 979, 981, 992, 1006, 1010, 1028, 1093, 1108, 1148, 1160, 1201, 1208, 1235, 1246, 1263, 1271, 1325, 1337, 1365, 1378, 1392, 1403, 1410, 1424, 1428, 1446, 1468, 1472, 1488, 1494, 1501, 1512, 1518, 1530, 1612, 1648, 1738, 2995, 3021, 3025, 3028, 3046, 3049, 3074, 3098, 3104, 3109, 3117, 3120, 3168, 3174, 3185, 3197
Zero-point energy: 676 kJ/mol
Entropy at 298.15 K (vibrations below 60 cm^-1 counted as 60): 492.7 J/(mol K)
Rotational constants (GHz): 0.852, 0.548, 0.424